**Electron affinities of radicals, computed (isolated molecules, 298.15 K, ±0.5 kcal/mol)**

| radical | anion | electron affinity (kcal/mol) |
| --- | --- | --- |
| C[C](N)C(=O)NCF | C[C-](N)C(=O)NCF | 25.9 |
| NC[C](C=O)c1ccco1 | NC[C-](C=O)c1ccco1 | 44.8 |
| [O]Cc1c[nH]c2cc(C=O)ccc12 | O=Cc1ccc2c(C[O-])c[nH]c2c1 | 53.4 |
| O=Cc1ccc2c(c1)[N]C=C2CO | O=Cc1ccc2c(CO)c[n-]c2c1 | 72.9 |
| CC(N)C(=O)[N]CF | CC(N)C(=O)[N-]CF | 74.7 |
| CC1=NN=N[N]1 | Cc1nnn[n-]1 | 89.0 |